Proton affinity by substituent (calculated, isolated molecules, 298.15 K, from a machine-learned potential, ±0.5 kcal/mol)

| substituent | molecule | product | proton affinity (kcal/mol) |
| --- | --- | --- | --- |
| vinyl | C=Cc1ccnc(F)n1 | C=Cc1cc[nH+]c(F)n1 | 210.4 |
| ethynyl | C#Cc1ccnc(F)n1 | C#Cc1cc[nH+]c(F)n1 | 205.2 |
| methoxycarbonyl | COC(=O)c1ccnc(F)n1 | COC(=O)c1cc[nH+]c(F)n1 | 202.7 |
| H | Fc1ncccn1 | Fc1nccc[nH+]1 | 202.9 |
| carbamoyl | NC(=O)c1ccnc(F)n1 | NC(=O)c1cc[nH+]c(F)n1 | 201.2 |